Geometry, computed (gas phase, Å, at the energy minimum):

25
C11H12FN
C -2.84 -1.48 0.26
H 0.29 2.59 2.04
H 1.21 -1.95 -0.77
H 2.88 0.90 2.08
C 0.98 1.84 1.68
C -2.90 -0.79 -1.90
H 2.73 2.56 2.68
H 2.37 -0.18 0.40
H -3.50 -0.53 -2.76
C -1.45 -1.43 0.30
C 2.19 1.63 2.52
H -0.92 -1.68 1.21
H 2.40 -0.22 -2.10
H -3.39 -1.78 1.14
H -0.24 1.46 0.05
C -1.51 -0.70 -1.96
F 1.82 1.15 3.78
C 0.73 -0.98 -0.84
C 1.46 0.13 -0.10
C 0.68 1.19 0.55
H -1.03 -0.39 -2.88
C -0.76 -1.03 -0.84
H 0.89 0.81 -2.12
C 1.48 0.06 -1.61
N -3.57 -1.16 -0.81

Structure: FC/C=C\[C@@H]1C[C@@H]1c1ccncc1

24
C11H11FS
S 1.54 2.54 3.18
C 1.87 -0.93 -2.44
C -0.28 1.12 1.64
C 0.64 -0.50 -2.91
C 0.21 1.44 2.83
C 0.99 -1.24 -0.25
H 3.05 -1.63 -0.80
C -2.35 0.38 0.30
H -0.21 1.02 3.74
H -1.83 -0.20 2.37
C -0.26 -0.81 -0.68
C -1.41 -0.78 0.28
H -2.13 1.21 -0.36
C -0.42 -0.44 -2.01
H 0.16 1.54 0.74
H 1.83 2.82 1.90
H 0.53 -0.22 -3.94
H -3.40 0.20 0.47
C -1.40 0.18 1.45
H -1.85 -1.75 0.49
H 1.13 -1.52 0.79
H -1.39 -0.11 -2.36
C 2.07 -1.31 -1.13
F 2.91 -0.99 -3.30

Structure: Fc1ccc([C@@H]2C[C@@H]2/C=C/S)cc1

24
C11H11FS
H -1.75 1.85 -0.81
C -1.33 1.83 0.18
C 1.83 2.04 2.15
C 0.83 2.54 1.42
C -0.55 -0.52 -1.66
H -0.41 -1.57 -3.54
S 2.57 0.46 2.00
H -1.88 2.37 0.93
H 1.83 0.02 0.98
H -0.73 0.33 1.67
C -0.65 0.56 0.62
H -0.64 0.45 -2.13
C -0.55 -0.63 -0.26
H 0.72 1.75 -0.62
C -0.42 -1.64 -2.46
F -0.17 -3.97 -2.64
H 2.28 2.63 2.94
H -0.20 -4.02 -0.06
H 0.49 3.54 1.64
C -0.42 -1.90 0.30
C 0.16 1.81 0.31
C -0.29 -2.88 -1.86
C -0.29 -3.03 -0.49
H -0.42 -2.00 1.38

Structure: Fc1ccc([C@@H]2C[C@H]2/C=C\S)cc1